Hydrogenation of the C=O bond with [H][H] by substituent, computed (isolated molecules, 298.15 K, ±0.03 eV)

| substituent | molecule | product | reaction enthalpy (eV) |
| --- | --- | --- | --- |
| cyano | N#CCC([SiH3])CC=O | N#CCC([SiH3])CCO | -0.712 |
| 4-nitrophenyl | O=CCC([SiH3])Cc1ccc([N+](=O)[O-])cc1 | O=[N+]([O-])c1ccc(CC([SiH3])CCO)cc1 | -0.703 |
| benzyl | O=CCC([SiH3])CCc1ccccc1 | OCCC([SiH3])CCc1ccccc1 | -0.699 |
| cyclopropyl | O=CCC([SiH3])CC1CC1 | OCCC([SiH3])CC1CC1 | -0.691 |
| H | CC([SiH3])CC=O | CC([SiH3])CCO | -0.690 |
| 4-pyridyl | O=CCC([SiH3])Cc1ccncc1 | OCCC([SiH3])Cc1ccncc1 | -0.687 |
| methyl | CCC([SiH3])CC=O | CCC([SiH3])CCO | -0.678 |